Calculated reaction thermochemistry (isolated molecules, 298.15 K, from a machine-learned potential, ±0.6 kcal/mol)

reaction	type	reaction enthalpy (kcal/mol)	ΔG (kcal/mol)	log10 K
C=CCOCOCS + methane (C) -> propene (C=CC) + COCOCS	exchange of groups with methane	3.9	1.8	-1.3
C=CCOCOCS + hydrogen bromide (Br) -> SCOCOCCCBr	addition of hydrogen bromide to the C=C bond	-17.9	-6.3	4.6
C=CCOCOCS + methane (C) -> ethylene (C=C) + CCOCOCS	exchange of groups with methane	3.5	2.5	-1.8
C=CCOCOCS + bromine (BrBr) -> SCOCOCC(Br)CBr	addition of bromine to the C=C bond	-29.5	-17.3	12.6
C=CCOCOCS + hydrogen chloride (Cl) -> CC(Cl)COCOCS	addition of hydrogen chloride to the C=C bond	-18.1	-6.8	5.0
C=CCOCOCS + chlorine (ClCl) -> C=CCOCOC(S)Cl + hydrogen chloride (Cl)	chlorination of a saturated carbon	-28.5	-27.7	20.3
C=CCOCOCS + hydrogen ([H][H]) -> CCCOCOCS	hydrogenation of the C=C bond	-31.2	-22.3	16.4
C=CCOCOCS + water (O) -> CC(O)COCOCS	addition of water to the C=C bond	-12.1	-0.6	0.4